## Calculated proton affinities (gas phase, 298.15 K, from a machine-learned potential, ±0.02 eV)

### COc1cccc(N)n1

ion formed: atom | proton affinity (eV)
COc1cccc(N)[nH+]1: N | 9.839
COc1cccc([NH3+])n1: N | 9.102
C[OH+]c1cccc(N)n1: O | 8.321

### CON1CC1OC(C)=O

CO[NH+]1CC1OC(C)=O: N | 9.184
CON1CC1OC(C)=[OH+]: O | 8.847
CON1CC1[OH+]C(C)=O: O | 7.834

### O=C(O)Cc1ccon1

O=C(O)Cc1cco[nH+]1: N | 9.182